## Electron affinities of radicals, calculated (isolated molecules, 298.15 K, machine-learned potential, ±1.9 kJ/mol)

| radical | anion | electron affinity (kJ/mol) |
| --- | --- | --- |
| CP(C)[CH]C(=O)F | CP(C)[CH-]C(=O)F | 234 |
| COC(=O)[CH]C(=O)F | COC(=O)[CH-]C(=O)F | 307 |